Proton affinities, calculated (isolated molecules, 298.15 K, ±0.02 eV)

CCCOC(=O)NCF

ion formed,atom,proton affinity (eV)
CCCOC(=[OH+])NCF,O,8.783
CCC[OH+]C(=O)NCF,O,7.896

CCCc1ccncc1

ion formed,atom,proton affinity (eV)
CCCc1cc[nH+]cc1,N,9.886

O=C(C=CCF)CF

ion formed,atom,proton affinity (eV)
[OH+]=C(C=CCF)CF,O,8.573